## Geometry, computed (gas phase, Å, at the energy minimum)

27
C10H15NO
C -0.383 -1.316 -2.061
H 0.648 2.784 0.975
H -1.355 -1.586 -2.472
H 2.440 1.378 -0.028
H -0.607 1.702 0.369
C -1.279 -0.435 1.553
H 0.285 0.554 -3.994
O 0.516 1.068 1.991
C 0.457 -0.916 3.251
C -0.419 -1.565 4.013
C 0.147 -0.291 1.924
H -0.426 1.959 -3.197
H 1.488 -0.799 3.556
H -0.278 -1.810 -1.095
C -0.478 0.874 -3.283
H 0.723 -0.795 1.138
H 1.922 0.231 -2.019
C 0.421 1.749 0.732
H 0.388 -1.705 -2.728
H -1.452 0.607 -3.691
H -1.037 0.544 -1.243
N -2.383 -0.532 1.226
C 1.396 1.217 -0.269
C 1.094 0.558 -1.393
H -1.454 -1.678 3.720
H -0.114 -1.998 4.953
C -0.261 0.201 -1.928
SMILES: C=C[C@@H](C#N)OC/C=C\C(C)C

22
C9H10N2O
C -1.581 -3.120 1.075
C 1.316 1.518 -0.438
H -0.064 1.669 1.140
H -0.157 -1.091 0.357
H -2.219 -3.951 1.334
H 1.455 1.314 -1.494
N 2.153 2.188 2.875
C -1.118 1.176 -0.743
C -0.414 -1.374 -1.688
H 3.295 1.012 0.195
H -1.865 1.960 -0.645
C 2.579 1.826 0.318
O -1.792 -0.007 -0.310
C 2.356 2.033 1.748
H -0.707 -2.950 1.689
H -2.738 -2.490 -0.574
H 3.053 2.720 -0.090
C 0.091 1.483 0.082
N 0.059 -1.497 -2.737
C -0.997 -1.171 -0.339
H -0.842 1.085 -1.798
C -1.863 -2.332 0.042
SMILES: C=C[C@@H](C#N)OC/C=C/CC#N

26
C10H13NO2
O 0.315 -0.958 2.300
C -1.545 -2.416 1.991
H -1.697 -2.737 0.959
H 1.951 -0.736 0.372
C 1.233 0.197 -2.168
H 1.642 -0.153 -3.118
H 3.030 1.314 -1.655
H -2.050 0.587 2.369
H -2.525 -2.317 2.457
H -1.896 0.909 -1.110
C -0.072 2.096 -1.448
C 2.373 0.553 -1.253
H 0.747 2.477 -0.835
N -0.184 -1.842 -1.270
C -1.656 0.102 1.470
O 0.439 1.309 -2.534
H 0.091 1.408 1.163
H 3.457 0.320 0.526
H -2.508 -0.242 0.885
C -0.803 1.036 0.676
C -0.840 -1.091 1.959
C -1.029 1.320 -0.605
H -0.943 -3.149 2.517
C 0.426 -0.932 -1.643
H -0.557 2.933 -1.947
C 2.602 0.013 -0.059
SMILES: C=C[C@@H](C#N)OC/C=C/CC(C)=O